## Isomers (computed, gas phase, 298.15 K)

### C6H7F3O4 (±2 kJ/mol)

isomer: relative enthalpy (kJ/mol)
- COCC(=O)C(=O)COC(F)(F)F: 186
- COC(=O)CO/C=C\OC(F)(F)F: 174
- CC(=O)OCO/C=C\OC(F)(F)F: 139
- O=C(/C=C/[C@@H](O)OC(F)(F)F)CO: 131
- O=C(CCO)C(=O)COC(F)(F)F: 126
- O=C(/C=C/CO)OCOC(F)(F)F: 116
- O=CCC(=O)C[C@@H](O)OC(F)(F)F: 83
- CC(=O)O[C@@H](O)/C=C/OC(F)(F)F: 76
- COC(=O)CC(=O)[C@@H](O)C(F)(F)F: 60
- CC(=O)O[C@@H](O)C(=O)CC(F)(F)F: 29
- O=C(C[C@@H](O)C(=O)O)CC(F)(F)F: 6
- O=C(O)C[C@@H](O)C(=O)CC(F)(F)F: 0

### C7H12N2 (±1.7 kJ/mol)

- [N-]=[N+]=CCCCC1CC1: 271
- CC#CCN(C)/C=C\N: 269
- C#CC/C(CCN)=N\C: 253
- C=C/N=C/C=C/N(C)C: 187
- N#C[C@@H](CN)C1CCC1: 118
- C=CC[C@@H](CN)CC#N: 99
- CCc1cc(NC)c[nH]1: 65
- CC(C)(C)c1cnc[nH]1: 0

### C16H27N3O4S (±1.4 kJ/mol)

- C[C@@H](/C(=N/O)C1([C@@H](N)C(=O)O)CCCCC1)[C@@H]1CO[C@@H]2NCS[C@@H]12: 24
- C[C@@H](/C(=N/O)C1([C@H](N)C(=O)O)CCCCC1)[C@H]1CO[C@@H]2NCS[C@@H]12: 20
- C[C@@H](/C(=N\O)C1([C@H](N)C(=O)O)CCCCC1)[C@@H]1CO[C@@H]2NCS[C@@H]12: 16
- C[C@@H](/C(=N\O)C1([C@@H](N)C(=O)O)CCCCC1)[C@@H]1CO[C@@H]2NCS[C@@H]12: 0

### C11H17FN2OS (±1.1 kJ/mol)

- NC(=O)[C@@H]1C[C@@H]2C[C@@H]3NCC[C@H]3[C@H]2S[C@@H]1F: 76
- NC(=O)[C@@H]1C[C@@H]2C[C@H]3NCC[C@@H]3[C@H]2S[C@H]1F: 62
- NC(=O)[C@@H]1C[C@@H]2C[C@H]3NCC[C@@H]3[C@@H]2S[C@H]1F: 51
- NC(=O)[C@@H]1C[C@@H]2C[C@H]3NCC[C@H]3[C@@H]2S[C@@H]1F: 0